A relaxed molecule: calculated positions (Å); atoms in the order of the SMILES, hydrogens last

# [N-]=[N+]=N/C=C\[C@@H]1CO1

| atom | x (Å) | y (Å) | z (Å) |
| --- | --- | --- | --- |
| N1 | -2.98 | 2.31 | 2.02 |
| N2 | -2.14 | 1.75 | 1.52 |
| N3 | -1.14 | 1.26 | 0.98 |
| C4 | -1.28 | -0.08 | 0.54 |
| C5 | -0.27 | -0.73 | -0.03 |
| C6 | 1.07 | -0.16 | -0.24 |
| C7 | 1.89 | -0.58 | -1.38 |
| O8 | 2.16 | -1.09 | -0.08 |
| H9 | -2.25 | -0.54 | 0.69 |
| H10 | -0.43 | -1.75 | -0.34 |
| H11 | 1.25 | 0.81 | 0.19 |
| H12 | 1.48 | -1.30 | -2.08 |
| H13 | 2.63 | 0.10 | -1.78 |

Angles: N1–N2–N3 173°, N2–N3–C4 115°, N3–C4–C5 121°, C4–C5–C6 124°, C5–C6–C7 121°, C5–C6–O8 115°, C7–C6–O8 59°, C6–C7–O8 60°, C6–O8–C7 62°

C4=C5 Z: N3 and C6 on the same side